Bond dissociation enthalpies (calculated, gas phase, 298.15 K, machine-learned potential, ±2 kJ/mol)

CP(C)CC(=O)S

bond: radicals formed | bond dissociation enthalpy (kJ/mol)
C-P: C[P]C + [CH2]C(=O)S | 292.3
C-S: CP(C)C[C]=O + sulfanyl radical ([SH]) | 311.4
C-P: methyl radical ([CH3]) + C[P]CC(=O)S | 311.9
C-C: [CH2]P(C)C + O=[C]S | 325.4
S-H: CP(C)CC(=O)[S] + hydrogen atom ([H]) | 349.5
C-H: CP(C)[CH]C(=O)S + hydrogen atom ([H]) | 374.2
C-H: [CH2]P(C)CC(=O)S + hydrogen atom ([H]) | 408.4

CC(=O)Oc1nc2ccc(O)cc2[nH]1

C-O: acetyl radical (C[C]=O) + [O]c1nc2ccc(O)cc2[nH]1 | 266.9
O-H: CC(=O)Oc1nc2ccc([O])cc2[nH]1 + hydrogen atom ([H]) | 349.4
N-H: CC(=O)OC1=Nc2ccc(O)cc2[N]1 + hydrogen atom ([H]) | 393.5
C-C: methyl radical ([CH3]) + O=[C]Oc1nc2ccc(O)cc2[nH]1 | 401.3
C-H: [CH2]C(=O)Oc1nc2ccc(O)cc2[nH]1 + hydrogen atom ([H]) | 410.6
C-O: CC([O])=O + Oc1ccc2n[c][nH]c2c1 | 443.7
C-O: CC(=O)Oc1nc2cc[c]cc2[nH]1 + hydroxyl radical ([OH]) | 463.8
C-H: CC(=O)Oc1nc2c[c]c(O)cc2[nH]1 + hydrogen atom ([H]) | 475.1
C-H: CC(=O)Oc1nc2[c]cc(O)cc2[nH]1 + hydrogen atom ([H]) | 479.8
C-H: CC(=O)Oc1nc2ccc(O)[c]c2[nH]1 + hydrogen atom ([H]) | 480.6

O=C(O)CC1=NCCO1

C-C: O=[C]O + [CH2]C1=NCCO1 | 356.1
C-H: O=C(O)CC1=N[CH]CO1 + hydrogen atom ([H]) | 373.2
C-H: O=C(O)[CH]C1=NCCO1 + hydrogen atom ([H]) | 375.9
C-H: O=C(O)CC1=NC[CH]O1 + hydrogen atom ([H]) | 402.8
C-C: [CH2]C(=O)O + [C]1=NCCO1 | 438.4
C-O: O=[C]CC1=NCCO1 + hydroxyl radical ([OH]) | 465.4
O-H: [O]C(=O)CC1=NCCO1 + hydrogen atom ([H]) | 469.2